Calculated conformers (isolated molecules, atoms numbered as in the SMILES, hydrogens last, ±0.1 kcal/mol)

Cc1c(/C=N\[C@]2(S)CN[C@H](NN)C2)noc1/C=C\c1cccnc1:

conformer,shape,energy above the lowest (kcal/mol)
1,C2-C3-C4-N5 133°; C4-N5-C6-S7 -47°; N5-C6-S7-H29 91°; N9-C10-N11-N12 52°; C10-N11-N12-H35 86°,0.00
2,C2-C3-C4-N5 141°; C4-N5-C6-S7 -49°; N5-C6-S7-H29 89°; N9-C10-N11-N12 -43°; C10-N11-N12-H35 31°; hydrogen bond N12-H···N9 2.28 Å,0.56
3,C2-C3-C4-N5 -179°; C4-N5-C6-S7 -70°; N5-C6-S7-H29 83°; N9-C10-N11-N12 -42°; C10-N11-N12-H35 31°; hydrogen bond N12-H···N9 2.26 Å,2.46
4,C2-C3-C4-N5 -138°; C4-N5-C6-S7 -89°; N5-C6-S7-H29 77°; N9-C10-N11-N12 168°; C10-N11-N12-H35 86°,2.56

Cc1c(C=O)cc([Si](C)(C)C)cc1NN:

conformer,shape,energy above the lowest (kcal/mol)
1,C2-C3-C4-O5 -6°; C6-C7-Si8-C9 -6°; C12-C13-N14-N15 -18°; C13-N14-N15-H32 -92°,0.00
2,C2-C3-C4-O5 -179°; C6-C7-Si8-C9 3°; C12-C13-N14-N15 20°; C13-N14-N15-H32 36°,0.35
3,C2-C3-C4-O5 178°; C6-C7-Si8-C9 -105°; C12-C13-N14-N15 -16°; C13-N14-N15-H32 -92°,1.44
4,C2-C3-C4-O5 -177°; C6-C7-Si8-C9 168°; C12-C13-N14-N15 113°; C13-N14-N15-H32 91°,1.97
5,C2-C3-C4-O5 -8°; C6-C7-Si8-C9 -177°; C12-C13-N14-N15 -119°; C13-N14-N15-H32 -156°,2.43

Cc1c(C=O)cccc1[C@H](C)c1ccc(C=O)cn1:

conformer,shape,energy above the lowest (kcal/mol)
1,C2-C3-C4-O5 -1°; C8-C9-C10-C11 12°; C9-C10-C12-C13 36°; C14-C15-C16-O17 0°,0.00
2,C2-C3-C4-O5 180°; C8-C9-C10-C11 10°; C9-C10-C12-C13 37°; C14-C15-C16-O17 0°,0.52
3,C2-C3-C4-O5 6°; C8-C9-C10-C11 65°; C9-C10-C12-C13 -82°; C14-C15-C16-O17 0°,1.21
4,C2-C3-C4-O5 1°; C8-C9-C10-C11 -107°; C9-C10-C12-C13 -41°; C14-C15-C16-O17 -180°,1.81
5,C2-C3-C4-O5 2°; C8-C9-C10-C11 44°; C9-C10-C12-C13 -106°; C14-C15-C16-O17 -179°,1.88

Cc1c(C=O)cnc([Si](C)(C)C)c1NC[C@H]1N[C@H]1C(C)C:

conformer,shape,energy above the lowest (kcal/mol)
1,C2-C3-C4-O5 7°; N7-C8-Si9-C10 -121°; C8-C13-N14-C15 110°; C13-N14-C15-C16 -180°; N14-C15-C16-N17 67°,0.00
2,C2-C3-C4-O5 -7°; N7-C8-Si9-C10 2°; C8-C13-N14-C15 -112°; C13-N14-C15-C16 166°; N14-C15-C16-N17 -23°; hydrogen bond N14-H···N17 2.24 Å,0.80
3,C2-C3-C4-O5 176°; N7-C8-Si9-C10 178°; C8-C13-N14-C15 -117°; C13-N14-C15-C16 45°; N14-C15-C16-N17 67°,2.48